## Deprotonation enthalpies, computed (isolated molecules, 298.15 K, ±0.5 kcal/mol)

### CC(=O)OC1CC(C)OC1=O

ion formed	atom	deprotonation enthalpy (kcal/mol)
CC(=O)O[C-]1CC(C)OC1=O	C	361.1
[CH2-]C(=O)OC1CC(C)OC1=O	C	361.8

### COC(=O)CC(O)CC(F)(F)F

ion formed	atom	deprotonation enthalpy (kcal/mol)
COC(=O)[CH-]C(O)CC(F)(F)F	C	357.3
COC(=O)CC([O-])CC(F)(F)F	O	361.9

### CSNC(=O)O

ion formed	atom	deprotonation enthalpy (kcal/mol)
CSNC(=O)[O-]	O	338.6
CS[N-]C(=O)O	N	347.9